Geometry (calculated, gas phase, Å, at the energy minimum)

48
C15H28N2O2S
H -4.851 0.165 1.399
C 1.419 -0.086 1.188
O -0.179 -0.485 -0.462
H -1.662 -1.307 0.712
C 1.560 1.208 -0.936
C 3.636 0.688 -2.322
H -3.708 -1.973 4.275
C -4.053 -0.029 3.383
H 2.060 -1.341 -1.393
H -2.286 -2.820 2.393
H 2.032 0.685 1.663
H -0.222 -0.351 -2.536
C 3.729 0.355 -4.856
C 2.897 0.446 -1.015
H 4.770 0.047 -4.763
H -5.014 0.151 3.866
C -2.737 0.293 1.262
H -1.327 0.760 -1.692
H 1.078 1.234 -1.912
C -0.313 1.684 0.656
C -4.041 0.597 1.992
H 0.753 -0.477 1.957
H -0.921 2.112 -0.144
O 1.945 -0.500 -3.539
H 3.248 -0.187 -5.664
C -3.767 -1.523 3.283
H 3.778 1.760 -2.491
S -1.381 1.285 2.060
C 2.303 -1.208 0.620
C 2.992 0.114 -3.564
H 3.727 1.423 -5.081
H -4.578 -2.014 2.740
H -1.633 -1.352 3.133
N 2.756 -0.979 -0.755
H -3.290 0.448 4.006
H 1.760 -2.151 0.634
H 4.638 0.254 -2.255
H 3.177 -1.329 1.264
H 0.318 2.491 1.030
H 3.546 0.832 -0.223
C -2.464 -1.755 2.535
C -0.876 -0.234 -1.672
H 1.757 2.245 -0.653
H -2.786 0.669 0.240
H -1.674 -0.972 -1.722
H -4.191 1.674 2.043
N -2.522 -1.131 1.217
C 0.599 0.583 0.098
SMILES: CO[C@@]1(CS[C@@H]2CCCCN2)CCN[C@@H](CC(C)=O)C1

48
C15H28N2O2S
H 1.847 0.440 3.464
C -0.553 0.938 0.254
H -1.814 2.530 0.935
N -1.452 0.920 3.001
H -0.475 -1.511 6.410
H 0.798 -2.366 -5.250
C -2.420 0.740 1.922
H -0.664 1.622 -1.805
H -3.373 1.157 2.245
C -1.569 -0.830 -1.053
H 0.657 1.460 4.283
C -1.922 1.473 0.690
C 0.400 0.999 1.441
C 1.734 0.430 -2.725
H -1.263 -1.328 4.833
O -0.620 -0.450 -0.076
C -0.606 -0.848 5.561
H -0.176 2.839 -0.639
H -1.079 0.081 5.880
H 1.343 0.535 1.153
H 1.649 -0.070 -5.377
H 0.597 1.574 -3.936
C -0.161 0.310 2.680
O 1.724 -1.179 5.289
C 1.800 -1.006 -2.229
H 1.857 -3.004 -3.051
H -2.642 1.399 -0.127
C -0.054 1.791 -0.918
C 0.738 -0.573 4.928
H 2.816 -1.833 -3.939
H -1.825 0.515 3.847
H -0.271 -0.760 2.445
H -0.233 -1.938 -3.884
N 0.616 0.605 -3.639
C 0.719 -1.720 -4.375
H -1.424 -0.299 -1.996
H 2.694 0.667 -3.211
H -2.577 -0.320 1.680
H -1.409 -1.891 -1.229
H 2.677 -1.112 -1.589
H -0.118 -0.052 -5.469
C 1.869 -1.974 -3.409
S 1.687 1.682 -1.407
H 0.926 -1.209 -1.613
H -2.595 -0.689 -0.706
H 0.597 2.047 1.684
C 0.826 0.474 3.839
C 0.725 -0.266 -4.812
SMILES: CO[C@@]1(CS[C@H]2CCCCN2)CCN[C@H](CC(C)=O)C1